Calculated positions (Å), a relaxed molecule. Atoms in no particular order

atom x y z
O1 -2.93 2.94 -1.00
H2 -0.75 -0.42 -0.76
C3 1.46 -1.02 1.97
N4 0.93 1.67 -0.53
C5 2.59 -1.66 1.46
C6 -2.54 0.60 -1.12
H7 4.08 -2.47 2.78
C8 3.14 -1.17 0.27
C9 -0.30 1.70 -0.92
H10 2.53 -3.28 2.87
H11 3.03 0.31 -1.29
H12 -3.09 -0.33 -1.18
C13 2.59 -0.08 -0.38
C14 -4.69 1.65 -1.95
H15 -4.58 1.21 -2.94
C16 3.23 -2.81 2.19
H17 4.02 -1.65 -0.14
H18 -0.66 2.62 -1.34
C19 -1.21 0.55 -0.90
H20 -5.20 2.60 -2.02
H21 1.03 -1.37 2.90
C22 0.89 0.06 1.32
H23 3.59 -3.56 1.49
C24 -3.33 1.84 -1.32
H25 0.02 0.56 1.73
C26 1.44 0.54 0.13
H27 -5.28 0.95 -1.35

Bonds of each atom but hydrogen, with their lengths:
O1: C24 1.21
C3: C5 1.40, H21 1.08, C22 1.38
N4: C9 1.29, C26 1.40
C5: C3 1.40, C8 1.40, C16 1.50
C6: H12 1.08, C19 1.35, C24 1.48
C8: C5 1.40, C13 1.38, H17 1.08
C9: N4 1.29, H18 1.07, C19 1.47
C13: C8 1.38, H11 1.08, C26 1.40
C14: H15 1.09, H20 1.08, C24 1.51, H27 1.09
C16: C5 1.50, H7 1.09, H10 1.08, H23 1.09
C19: H2 1.08, C6 1.35, C9 1.47
C22: C3 1.38, H25 1.08, C26 1.40
C24: O1 1.21, C6 1.48, C14 1.51
C26: N4 1.40, C13 1.40, C22 1.40

Double bonds: O1=C24, N4=C9, C6=C19
Aromatic bonds: C3:C5, C3:C22, C5:C8, C8:C13, C13:C26, C22:C26

SMILES: CC(=O)/C=C\C=N/c1ccc(C)cc1

Atoms in the order of the SMILES: C14, C24, O1, C6, C19, C9, N4, C26, C13, C8, C5, C16, C3, C22